**Conformers (computed, isolated molecules, atoms numbered as in the SMILES, hydrogens last, from a machine-learned potential, ±0.1 kcal/mol)**

O=C(O)CCOO

conformer,shape,relative energy (kcal/mol)
1,O1-C2-O3-H8 1°; O1-C2-C4-C5 12°; C2-C4-C5-O6 -64°; C4-C5-O6-O7 104°; C5-O6-O7-H13 -73°; hydrogen bond O7-H···O1 1.88 Å,0.00
2,O1-C2-O3-H8 0°; O1-C2-C4-C5 0°; C2-C4-C5-O6 177°; C4-C5-O6-O7 67°; C5-O6-O7-H13 115°,0.39
3,O1-C2-O3-H8 0°; O1-C2-C4-C5 22°; C2-C4-C5-O6 72°; C4-C5-O6-O7 -176°; C5-O6-O7-H13 105°,0.62
4,O1-C2-O3-H8 0°; O1-C2-C4-C5 -1°; C2-C4-C5-O6 177°; C4-C5-O6-O7 71°; C5-O6-O7-H13 -130°,0.90
5,O1-C2-O3-H8 0°; O1-C2-C4-C5 -2°; C2-C4-C5-O6 179°; C4-C5-O6-O7 175°; C5-O6-O7-H13 114°,1.10

O=C(O)COO

conformer,shape,relative energy (kcal/mol)
1,O1-C2-O3-H7 0°; O1-C2-C4-O5 -5°; C2-C4-O5-O6 68°; C4-O5-O6-H10 -85°; hydrogen bond O6-H···O1 2.17 Å,0.00
2,O1-C2-O3-H7 0°; O1-C2-C4-O5 -177°; C2-C4-O5-O6 70°; C4-O5-O6-H10 -95°,1.80
3,O1-C2-O3-H7 -178°; O1-C2-C4-O5 171°; C2-C4-O5-O6 -72°; C4-O5-O6-H10 -120°; hydrogen bond O3-H···O5 2.07 Å,3.33
4,O1-C2-O3-H7 -2°; O1-C2-C4-O5 158°; C2-C4-O5-O6 -64°; C4-O5-O6-H10 -115°,3.69
5,O1-C2-O3-H7 0°; O1-C2-C4-O5 -3°; C2-C4-O5-O6 -179°; C4-O5-O6-H10 -130°,4.86

O=CCOO

conformer,shape,relative energy (kcal/mol)
1,O1-C2-C3-O4 5°; C2-C3-O4-O5 -67°; C3-O4-O5-H9 85°; hydrogen bond O5-H···O1 2.16 Å,0.00
2,O1-C2-C3-O4 165°; C2-C3-O4-O5 -62°; C3-O4-O5-H9 -111°,1.58
3,O1-C2-C3-O4 -165°; C2-C3-O4-O5 -171°; C3-O4-O5-H9 -116°,3.40

OCCCOO

conformer,shape,relative energy (kcal/mol)
1,H7-O1-C2-C3 -79°; O1-C2-C3-C4 67°; C2-C3-C4-O5 -49°; C3-C4-O5-O6 -62°; C4-O5-O6-H14 89°; hydrogen bond O1-H···O5 2.20 Å; hydrogen bond O6-H···O1 2.10 Å,0.00
2,H7-O1-C2-C3 168°; O1-C2-C3-C4 -83°; C2-C3-C4-O5 42°; C3-C4-O5-O6 63°; C4-O5-O6-H14 -90°; hydrogen bond O6-H···O1 1.90 Å,0.15
3,H7-O1-C2-C3 -176°; O1-C2-C3-C4 -76°; C2-C3-C4-O5 71°; C3-C4-O5-O6 -82°; C4-O5-O6-H14 84°; hydrogen bond O6-H···O1 1.84 Å,0.89
4,H7-O1-C2-C3 84°; O1-C2-C3-C4 81°; C2-C3-C4-O5 -40°; C3-C4-O5-O6 -63°; C4-O5-O6-H14 93°; hydrogen bond O6-H···O1 1.92 Å,1.24
5,H7-O1-C2-C3 -53°; O1-C2-C3-C4 74°; C2-C3-C4-O5 -63°; C3-C4-O5-O6 174°; C4-O5-O6-H14 117°; hydrogen bond O1-H···O5 2.07 Å,1.39

OOCC1CC1

conformer,shape,relative energy (kcal/mol)
1,H7-O1-O2-C3 96°; O1-O2-C3-C4 -73°; O2-C3-C4-C5 89°,0.00
2,H7-O1-O2-C3 -111°; O1-O2-C3-C4 68°; O2-C3-C4-C5 74°,0.17
3,H7-O1-O2-C3 -115°; O1-O2-C3-C4 -179°; O2-C3-C4-C5 81°,0.30
4,H7-O1-O2-C3 -121°; O1-O2-C3-C4 -175°; O2-C3-C4-C5 -151°,0.31
5,H7-O1-O2-C3 -126°; O1-O2-C3-C4 -69°; O2-C3-C4-C5 89°,0.55

OOCCl

conformer,shape,relative energy (kcal/mol)
1,H5-O1-O2-C3 -90°; O1-O2-C3-Cl4 74°,0.00
2,H5-O1-O2-C3 136°; O1-O2-C3-Cl4 73°,2.06
3,H5-O1-O2-C3 118°; O1-O2-C3-Cl4 177°,4.59